**Conformers (calculated, gas phase, atoms numbered as in the SMILES, hydrogens last, ±0.1 kcal/mol)**

**CO[C@@H]1CCc2c1cc(Cl)c(F)c2C(N)=O**

conformer: shape | relative energy (kcal/mol)
1: C1-O2-C3-C4 -71°; C11-C13-C14-N15 25°; C13-C14-N15-H26 -13° | 0.00
2: C1-O2-C3-C4 -179°; C11-C13-C14-N15 -23°; C13-C14-N15-H26 175° | 0.37
3: C1-O2-C3-C4 -79°; C11-C13-C14-N15 -23°; C13-C14-N15-H26 14° | 0.81
4: C1-O2-C3-C4 57°; C11-C13-C14-N15 -25°; C13-C14-N15-H26 175° | 1.02
5: C1-O2-C3-C4 57°; C11-C13-C14-N15 27°; C13-C14-N15-H26 -14° | 1.46

**CO[C@@H]1CCc2c1cnc(C(=O)C[C@@H]1CCNC1)c2C(F)F**

1: C1-O2-C3-C4 57°; N9-C10-C11-O12 140°; C10-C11-C13-C14 -80°; C11-C13-C14-C15 70°; C10-C19-C20-F21 -121° | 0.00
2: C1-O2-C3-C4 -179°; N9-C10-C11-O12 -166°; C10-C11-C13-C14 97°; C11-C13-C14-C15 54°; C10-C19-C20-F21 -172° | 1.65
3: C1-O2-C3-C4 -80°; N9-C10-C11-O12 -156°; C10-C11-C13-C14 174°; C11-C13-C14-C15 -66°; C10-C19-C20-F21 -108° | 1.87
4: C1-O2-C3-C4 -72°; N9-C10-C11-O12 -155°; C10-C11-C13-C14 172°; C11-C13-C14-C15 -67°; C10-C19-C20-F21 118° | 1.94
5: C1-O2-C3-C4 -79°; N9-C10-C11-O12 -164°; C10-C11-C13-C14 -85°; C11-C13-C14-C15 -60°; C10-C19-C20-F21 -105° | 2.72

**CO[C@@H]1CCc2c1cnc(C(=O)C[C@H]1CCNC1)c2C(F)F**

1: C1-O2-C3-C4 -70°; N9-C10-C11-O12 158°; C10-C11-C13-C14 -173°; C11-C13-C14-C15 65°; C10-C19-C20-F21 -138° | 0.00
2: C1-O2-C3-C4 -71°; N9-C10-C11-O12 -147°; C10-C11-C13-C14 65°; C11-C13-C14-C15 59°; C10-C19-C20-F21 -130° | 0.36
3: C1-O2-C3-C4 -69°; N9-C10-C11-O12 156°; C10-C11-C13-C14 -70°; C11-C13-C14-C15 176°; C10-C19-C20-F21 -134° | 0.46
4: C1-O2-C3-C4 -81°; N9-C10-C11-O12 -154°; C10-C11-C13-C14 174°; C11-C13-C14-C15 -63°; C10-C19-C20-F21 -109° | 1.10
5: C1-O2-C3-C4 -70°; N9-C10-C11-O12 154°; C10-C11-C13-C14 113°; C11-C13-C14-C15 173°; C10-C19-C20-F21 -136° | 1.18

**CO[C@@H]1CCc2nc3oc(N(O)CCN)nc3nc2N(B(O)O)C1**

1: C1-O2-C3-C4 -152°; O9-C10-N11-O12 37°; C10-N11-O12-H33 -104°; C10-N11-C13-C14 159°; N11-C13-C14-N15 -66°; hydrogen bond O22-H···O2 1.91 Å; hydrogen bond O23-H···N18 1.93 Å | 0.00
2: C1-O2-C3-C4 -168°; O9-C10-N11-O12 -169°; C10-N11-O12-H33 -9°; C10-N11-C13-C14 86°; N11-C13-C14-N15 176°; hydrogen bond O12-H···N16 2.02 Å; hydrogen bond O23-H···N18 1.88 Å | 0.19
3: C1-O2-C3-C4 -63°; O9-C10-N11-O12 37°; C10-N11-O12-H33 -107°; C10-N11-C13-C14 81°; N11-C13-C14-N15 175°; hydrogen bond O22-H···N18 1.91 Å; hydrogen bond O23-H···O2 1.90 Å | 0.67
4: C1-O2-C3-C4 49°; O9-C10-N11-O12 29°; C10-N11-O12-H33 -140°; C10-N11-C13-C14 178°; N11-C13-C14-N15 -39°; hydrogen bond O12-H···N15 2.14 Å; hydrogen bond O23-H···N18 1.83 Å | 0.94
5: C1-O2-C3-C4 -80°; O9-C10-N11-O12 -170°; C10-N11-O12-H33 -9°; C10-N11-C13-C14 -69°; N11-C13-C14-N15 -180°; hydrogen bond O12-H···N16 2.03 Å; hydrogen bond O23-H···N18 1.89 Å | 3.18

**CO[C@@H]1CCc2nsnc2C1**

1: C1-O2-C3-C4 -164° | 0.00
2: C1-O2-C3-C4 -68° | 0.06
3: C1-O2-C3-C4 -169° | 0.52
4: C1-O2-C3-C4 -80° | 0.59
5: C1-O2-C3-C4 54° | 2.74

**CO[C@@H]1CN(C#COC(=O)c2nnn[nH]2)N[C@@]1(N)/C(Br)=C(/O)F**

1: C1-O2-C3-C4 -141°; C7-O8-C9-O10 3°; O8-C9-C11-N12 3°; N16-C17-N18-H32 -56°; N16-C17-C19-Br20 148°; hydrogen bond O22-H···O10 1.95 Å | 0.00
2: C1-O2-C3-C4 -77°; C7-O8-C9-O10 0°; O8-C9-C11-N12 0°; N16-C17-N18-H32 66°; N16-C17-C19-Br20 -61° | 0.64
3: C1-O2-C3-C4 -71°; C7-O8-C9-O10 -1°; O8-C9-C11-N12 -1°; N16-C17-N18-H32 65°; N16-C17-C19-Br20 57° | 1.13
4: C1-O2-C3-C4 -77°; C7-O8-C9-O10 1°; O8-C9-C11-N12 0°; N16-C17-N18-H32 82°; N16-C17-C19-Br20 45° | 1.94
5: C1-O2-C3-C4 -85°; C7-O8-C9-O10 0°; O8-C9-C11-N12 179°; N16-C17-N18-H32 58°; N16-C17-C19-Br20 154° | 2.10